## Reaction energies (computed, isolated molecules, 298.15 K, machine-learned potential, ±0.5 kcal/mol)

reaction	type	reaction enthalpy (kcal/mol)	ΔG (kcal/mol)
O=CC1NC1Cl + [H][H] (hydrogen) → OCC1NC1Cl	hydrogenation of the C=O bond	-18.6	-9.7
O=CC1NC1Cl + ClCl (chlorine) → O=CC1NC1(Cl)Cl + Cl (hydrogen chloride)	chlorination of a saturated carbon	-23.9	-23.2
O=CC1NC1Cl + O (water) → O=CC1NC1O + Cl (hydrogen chloride)	exchange of chlorine for hydroxyl	-0.8	-0.2
O=CC1NC1Cl + C#N (hydrogen cyanide) → N#CC(O)C1NC1Cl	addition of hydrogen cyanide to the carbonyl group	-12.4	-1.4